# Conformers (computed, isolated molecules, atoms numbered as in the SMILES, hydrogens last, machine-learned potential, ±0.1 kcal/mol)

## C#CC[C@H](C)[C@]12C[C@H]1O[C@@H](B(O)O)[C@H]2CC(=O)c1cnccn1

conformer	shape	energy above the lowest (kcal/mol)
1	C2-C3-C4-C5 -153°; C3-C4-C6-C7 163°; O9-C10-B11-O12 -9°; C10-B11-O12-H35 2°; C10-B11-O13-H36 176°; hydrogen bond O12-H···O9 2.13 Å	0.00
2	C2-C3-C4-C5 65°; C3-C4-C6-C7 152°; O9-C10-B11-O12 -177°; C10-B11-O12-H35 -180°; C10-B11-O13-H36 -1°; hydrogen bond O13-H···O9 2.14 Å	0.35
3	C2-C3-C4-C5 -68°; C3-C4-C6-C7 -76°; O9-C10-B11-O12 -3°; C10-B11-O12-H35 1°; C10-B11-O13-H36 175°; hydrogen bond O12-H···O9 2.11 Å	0.69
4	C2-C3-C4-C5 70°; C3-C4-C6-C7 174°; O9-C10-B11-O12 -106°; C10-B11-O12-H35 -179°; C10-B11-O13-H36 -178°	7.60
5	C2-C3-C4-C5 69°; C3-C4-C6-C7 162°; O9-C10-B11-O12 -172°; C10-B11-O12-H35 177°; C10-B11-O13-H36 -175°	7.83

## C#Cc1cc(N)c(N(CCO)C(=O)O)c(Cl)c1OC(F)(F)F

conformer	shape	energy above the lowest (kcal/mol)
1	C4-C5-N6-H25 -6°; C5-C7-N8-C9 103°; C7-N8-C9-C10 -61°; N8-C9-C10-O11 -59°; C9-C10-O11-H31 77°; hydrogen bond N6-H···O13 2.06 Å	0.00
2	C4-C5-N6-H25 24°; C5-C7-N8-C9 -71°; C7-N8-C9-C10 -94°; N8-C9-C10-O11 71°; C9-C10-O11-H31 -85°	2.30
3	C4-C5-N6-H25 22°; C5-C7-N8-C9 -75°; C7-N8-C9-C10 -91°; N8-C9-C10-O11 72°; C9-C10-O11-H31 -88°	2.40
4	C4-C5-N6-H25 -25°; C5-C7-N8-C9 -78°; C7-N8-C9-C10 -87°; N8-C9-C10-O11 -70°; C9-C10-O11-H31 10°; hydrogen bond O11-H···O13 1.96 Å	3.32
5	C4-C5-N6-H25 -23°; C5-C7-N8-C9 79°; C7-N8-C9-C10 81°; N8-C9-C10-O11 -179°; C9-C10-O11-H31 -178°	3.67

## FC(F)(F)[C@H]1CNc2ccccc2C1

conformer	shape	energy above the lowest (kcal/mol)
1	F1-C2-C5-C6 -59°	0.00
2	F1-C2-C5-C6 -60°	1.20
3	F1-C2-C5-C6 175°	2.68